**Computed enthalpies of isomers (isolated molecules, 298.15 K, machine-learned potential, ±0.01 eV)**

C4H3BrF3NO3:

isomer: relative enthalpy (eV)
O=C(CBr)O/N=C\OC(F)(F)F: 0.000
O=C(CBr)O/N=C/OC(F)(F)F: 0.061

C7H12O4S:

COCCOC(=O)/C=C\[S@](C)=O: 0.090
COCCOC(=O)/C=C/[S@](C)=O: 0.000

C11H20BrFO3SSi:

C[C@]1([Si](C)(C)C)[C@H](OCF)S[C@@](C)(O)[C@@H]1C(=O)Br: 0.214
C[C@]1([Si](C)(C)C)[C@H](C(=O)Br)[C@@](C)(O)S[C@H]1OCF: 0.000
C[C@]1([Si](C)(C)C)[C@@H](OCF)S[C@](C)(O)[C@H]1C(=O)Br: 0.159
C[C@]1([Si](C)(C)C)[C@H](OCF)S[C@](C)(O)[C@@H]1C(=O)Br: 0.080

C8H11NO2:

C#C[C@H]1C[C@H](N(C)C)OC1=O: 0.000
C#C[C@H]1C[C@@H](N(C)C)OC1=O: 0.005